## Geometry and vibrations, calculated (gas phase, Å, at the energy minimum)

### COC(=O)c1ccc(O)cc1, C8H8O3

Vibrational wavenumbers, cm⁻¹: 57, 88, 149, 153, 173, 308, 318, 334, 369, 402, 421, 495, 512, 626, 646, 704, 785, 811, 830, 856, 864, 978, 991, 1008, 1034, 1119, 1148, 1186, 1186, 1199, 1225, 1299, 1319, 1340, 1366, 1471, 1479, 1496, 1509, 1557, 1643, 1663, 1775, 3065, 3147, 3173, 3178, 3207, 3212, 3224, 3838
Zero-point energy: 388.4 kJ/mol
Entropy at 298.15 K (vibrations below 60 cm^-1 counted as 60): 410.1 J/(mol K)
Rotational constants (GHz): 3.502, 0.582, 0.500

19
COC(=O)c1ccc(O)cc1
O 1.9819 -0.7420 -1.0232
C -0.3838 0.9158 1.1639
C 0.1341 0.1193 0.1454
H -2.7957 -1.0293 -1.1434
H 3.8081 0.1535 -1.4348
C -0.7375 -0.5834 -0.6883
H -2.1557 1.6331 2.1418
C 3.3978 -0.8270 -1.2077
H -4.1867 0.9354 1.3843
H 3.5421 -1.5057 -2.0403
C -2.1076 -0.4930 -0.5070
O 2.3927 0.6442 0.6924
H -0.3367 -1.1995 -1.4786
O -3.9660 0.3622 0.6467
H 0.3016 1.4551 1.8014
C -2.6144 0.3065 0.5139
C -1.7538 1.0123 1.3512
H 3.8743 -1.2116 -0.3099
C 1.6054 0.0542 -0.0078

### O=C1NC(=O)[C@H](C2CC2)[C@H]1CF, C8H10FNO2

Vibrational wavenumbers, cm⁻¹: 26, 69, 98, 134, 139, 143, 247, 288, 295, 376, 412, 530, 574, 618, 635, 661, 681, 757, 783, 832, 840, 899, 907, 932, 978, 1010, 1051, 1056, 1080, 1102, 1134, 1151, 1174, 1197, 1202, 1229, 1250, 1264, 1284, 1338, 1346, 1371, 1381, 1420, 1439, 1476, 1512, 1520, 1804, 1846, 3046, 3054, 3074, 3134, 3143, 3151, 3158, 3233, 3250, 3620
Zero-point energy: 462.7 kJ/mol
Entropy at 298.15 K (vibrations below 60 cm^-1 counted as 60): 435.6 J/(mol K)
Rotational constants (GHz): 1.278, 0.793, 0.576

22
O=C1NC(=O)[C@H](C2CC2)[C@H]1CF
H -2.8967 -1.0100 -0.9788
H 1.6744 -1.1788 0.4640
C 0.9863 1.0389 -1.1850
N 0.3504 0.7556 -2.3855
C -2.2260 -0.4737 -0.3103
H 1.4937 1.4257 2.1010
H 2.7057 0.0892 2.3281
C 1.7082 0.3703 2.0304
H -2.2967 -0.8745 0.6995
H -0.4906 -1.5844 -0.7921
F -2.6372 0.8519 -0.2681
H -0.3756 -0.1840 2.5589
C 1.0836 -0.3805 0.8960
C 0.2010 0.3459 -0.0772
H -0.3340 1.1427 0.4473
H 0.8284 -1.5305 2.7867
H 0.6439 1.1549 -3.2629
C -0.8076 -0.5380 -0.8217
O -1.4432 -0.4467 -3.1808
C -0.7260 -0.1008 -2.2777
C 0.5892 -0.5970 2.3017
O 1.9688 1.7238 -1.0737